Calculated reaction energies (gas phase, 298.15 K, ±0.8 kcal/mol)

reaction,heat of reaction (kcal/mol),Gibbs energy of reaction (kcal/mol)
NCCNC(=O)c1ccccc1 + nitric acid (O[N+](=O)[O-]) → NCCNC(=O)c1ccc([N+](=O)[O-])cc1 + water (O),-29.9,-28.6
NCCNC(=O)c1ccccc1 + nitric acid (O[N+](=O)[O-]) → NCCNC(=O)c1cccc([N+](=O)[O-])c1 + water (O),-30.5,-29.0
NCCNC(=O)c1ccccc1 + water (O) → NCCN + benzoic acid (O=C(O)c1ccccc1),6.7,5.4
NCCNC(=O)c1ccccc1 + chlorine (ClCl) → NCC(Cl)NC(=O)c1ccccc1 + hydrogen chloride (Cl),-33.0,-32.0